## Computed enthalpies of homolysis (gas phase, 298.15 K, machine-learned potential, ±0.5 kcal/mol)

### CN(C[SiH3])[N+](=O)[O-]

{"bond": "C-H", "radicals_formed": "[CH2]N(C[SiH3])[N+](=O)[O-] + [H]", "enthalpy_of_homolysis_kcal_per_mol": 92.6}
{"bond": "Si-H", "radicals_formed": "CN(C[SiH2])[N+](=O)[O-] + [H]", "enthalpy_of_homolysis_kcal_per_mol": 92.4}
{"bond": "C-H", "radicals_formed": "CN([CH][SiH3])[N+](=O)[O-] + [H]", "enthalpy_of_homolysis_kcal_per_mol": 85.0}
{"bond": "C-N", "radicals_formed": "[CH3] + O=[N+]([O-])[N]C[SiH3]", "enthalpy_of_homolysis_kcal_per_mol": 80.5}
{"bond": "C-N", "radicals_formed": "C[N][N+](=O)[O-] + [CH2][SiH3]", "enthalpy_of_homolysis_kcal_per_mol": 78.9}
{"bond": "C-Si", "radicals_formed": "[CH2]N(C)[N+](=O)[O-] + [SiH3]", "enthalpy_of_homolysis_kcal_per_mol": 75.2}
{"bond": "N-N", "radicals_formed": "C[N]C[SiH3] + O=[N+][O-]", "enthalpy_of_homolysis_kcal_per_mol": 43.6}

### CN(C[Si](C)(C)C)[N+](=O)[O-]

{"bond": "C-H", "radicals_formed": "[CH2][Si](C)(C)CN(C)[N+](=O)[O-] + [H]", "enthalpy_of_homolysis_kcal_per_mol": 100.6}
{"bond": "C-Si", "radicals_formed": "CN(C[Si](C)C)[N+](=O)[O-] + [CH3]", "enthalpy_of_homolysis_kcal_per_mol": 92.7}
{"bond": "C-H", "radicals_formed": "[CH2]N(C[Si](C)(C)C)[N+](=O)[O-] + [H]", "enthalpy_of_homolysis_kcal_per_mol": 91.9}
{"bond": "C-H", "radicals_formed": "CN([CH][Si](C)(C)C)[N+](=O)[O-] + [H]", "enthalpy_of_homolysis_kcal_per_mol": 88.0}
{"bond": "C-Si", "radicals_formed": "[CH2]N(C)[N+](=O)[O-] + C[Si](C)C", "enthalpy_of_homolysis_kcal_per_mol": 81.4}
{"bond": "C-N", "radicals_formed": "C[N][N+](=O)[O-] + [CH2][Si](C)(C)C", "enthalpy_of_homolysis_kcal_per_mol": 80.9}
{"bond": "C-N", "radicals_formed": "[CH3] + C[Si](C)(C)C[N][N+](=O)[O-]", "enthalpy_of_homolysis_kcal_per_mol": 78.6}
{"bond": "N-N", "radicals_formed": "C[N]C[Si](C)(C)C + O=[N+][O-]", "enthalpy_of_homolysis_kcal_per_mol": 44.4}